Computed enthalpies of isomers (isolated molecules, 298.15 K)

C9H12N2O3 (±0.2 kcal/mol):

isomer                    enthalpy above the lowest of these (kcal/mol)
CN(C)/C=N/OC(=O)Cc1ccco1  0.0
CN(C)/C=N\OC(=O)Cc1ccco1  2.8

C7H15N3O (±0.5 kcal/mol):

isomer                         enthalpy above the lowest of these (kcal/mol)
CO[C@@]12CNCN[C@@H]1CCN2       33.0
C[C@@H]1CCCN(/C=N/O)[C@@H]1N   45.6
NC[C@@H]1CC[C@]2(O)NCN[C@H]12  17.7
NC(=O)[C@@H]1NCCCC[C@H]1N      0.0
CC[C@]1(/C=N/O)C[C@H](NN)C1    87.8
CC(=O)N[C@@H]1CNCN[C@@H]1C     4.0
C1C[C@@H]2CNCO[C@H]2NCN1       34.1
CN(C)[C@@]1(C(N)=O)CCNC1       16.0
CC(=O)CNC1NCCCN1               21.2
NN[C@@]12CCCC[C@@H]1CNO2       66.4
NN[C@@]12CCOC[C@@H]1CCN2       44.6
NNC1(C(N)=O)CCCCC1             13.8

C7H9NO4 (±0.5 kcal/mol):

isomer                              enthalpy above the lowest of these (kcal/mol)
C=CCC(=O)CCC(=O)[N+](=O)[O-]        0.0
C=C(CO/C=C/[C@@H]1CO1)[N+](=O)[O-]  47.8